A relaxed molecule: calculated positions (Å); atoms in no particular order

23
C7H15N
H 0.796 1.873 2.741
C -2.880 -1.011 -2.325
H -2.454 -1.592 -3.143
N 1.849 0.857 1.197
H -3.064 -0.003 -2.698
H -2.383 -0.410 -0.314
H -0.720 0.651 -1.831
H 0.622 -1.339 0.110
H -0.154 -0.935 -2.314
H 0.627 1.705 -0.248
H 2.548 2.149 2.675
H -3.841 -1.451 -2.065
C -1.938 -0.981 -1.131
H 1.494 2.890 1.468
C 0.905 0.747 0.182
C 1.657 1.998 2.069
H 1.291 -0.779 2.427
H 2.944 -0.156 2.634
C -0.580 -0.374 -1.476
C 0.371 -0.375 -0.318
C 2.165 -0.362 1.905
H -1.788 -1.995 -0.752
H 2.534 -1.109 1.205

Bonds of each atom but hydrogen, with their lengths:
C2: H3 1.090, H5 1.090, H12 1.088, C13 1.521
N4: C15 1.390, C16 1.449, C21 1.445
C13: C2 1.521, H6 1.092, C19 1.527, H22 1.093
C15: N4 1.390, H10 1.086, C20 1.339
C16: H1 1.099, N4 1.449, H11 1.088, H14 1.088
C19: H7 1.094, H9 1.095, C13 1.527, C20 1.498
C20: H8 1.084, C15 1.339, C19 1.498
C21: N4 1.445, H17 1.100, H18 1.087, H23 1.088

Double bond: C15=C20

C20=C15 E: C19 and N4 on opposite sides

SMILES: CCC/C=C/N(C)C

Atoms in the order of the SMILES: C2, C13, C19, C20, C15, N4, C21, C16